# Geometry and vibrations of Fc1nc(Cc2ccccc2)co1, C10H8FNO (computed, isolated molecules, Å, at the energy minimum)

Harmonic vibrations (cm^-1): 27, 41, 62, 188, 212, 266, 335, 352, 411, 479, 501, 590, 627, 633, 677, 713, 714, 753, 756, 790, 838, 861, 933, 946, 989, 998, 1007, 1019, 1022, 1050, 1101, 1119, 1173, 1199, 1200, 1224, 1232, 1259, 1333, 1362, 1379, 1431, 1487, 1488, 1535, 1634, 1648, 1656, 1679, 3047, 3088, 3173, 3174, 3188, 3197, 3209, 3312
Zero-point energy: 100.5 kcal/mol
Entropy at 298.15 K (vibrations below 60 cm^-1 counted as 60): 422.7 J/(mol K)
Rotational constants (GHz): 2.538, 0.372, 0.366

21
Fc1nc(Cc2ccccc2)co1 C10H8FNO
O 2.8991 -1.7877 0.5097
C 2.5005 -2.4440 1.5948
C 1.7919 -1.0143 0.1994
H -1.4739 2.8303 -2.7075
H -1.2551 -1.5368 1.2053
C -1.3263 -0.1424 -1.0860
H -1.5284 -1.1942 -1.2430
C -1.2956 2.1206 -1.9124
H 1.8697 -0.3787 -0.6606
N 1.3218 -2.2196 2.0308
C -0.5410 -0.7122 1.2369
C 0.8360 -1.2717 1.1154
H -1.9365 0.4246 -3.0621
H -0.2028 1.9812 1.2932
H -0.6102 3.6050 -0.5214
C -0.8099 2.5553 -0.6842
C -0.8378 0.2836 0.1484
F 3.3794 -3.2609 2.0977
C -1.5550 0.7687 -2.1111
H -0.6439 -0.2472 2.2185
C -0.5820 1.6404 0.3382